Conformers of C#CCC=C=CCOC(F)(F)F, computed (isolated molecules, atoms numbered as in the SMILES, hydrogens last, ±0.4 kJ/mol)

| conformer | shape | energy above the lowest (kJ/mol) |
| --- | --- | --- |
| 1 | C2-C3-C4-C5 -121°; C5-C6-C7-O8 120°; C6-C7-O8-C9 170°; C7-O8-C9-F10 178° | 0.00 |
| 2 | C2-C3-C4-C5 -120°; C5-C6-C7-O8 125°; C6-C7-O8-C9 177°; C7-O8-C9-F10 180° | 0.10 |
| 3 | C2-C3-C4-C5 123°; C5-C6-C7-O8 -119°; C6-C7-O8-C9 94°; C7-O8-C9-F10 -58° | 0.97 |
| 4 | C2-C3-C4-C5 -122°; C5-C6-C7-O8 122°; C6-C7-O8-C9 -95°; C7-O8-C9-F10 -64° | 2.09 |
| 5 | C2-C3-C4-C5 123°; C5-C6-C7-O8 122°; C6-C7-O8-C9 -94°; C7-O8-C9-F10 58° | 2.47 |

19
C#CCC=C=CCOC(F)(F)F conformer 1, 0.00 kJ/mol
C -1.3412 -0.3997 -4.2208
C -1.6378 0.2217 -3.2323
C -1.9667 0.9829 -2.0267
C -0.7231 1.4174 -1.2880
C -0.4702 1.0887 -0.0496
C -0.2176 0.7311 1.1836
C 0.5116 -0.5296 1.5113
O 1.7087 -0.1544 2.2264
C 2.3722 -1.1747 2.7787
F 3.4632 -0.7036 3.3529
F 2.7330 -2.1005 1.8813
F 1.6520 -1.8136 3.7111
H -1.0868 -0.9504 -5.0917
H -2.5934 0.3814 -1.3698
H -2.5450 1.8635 -2.3119
H -0.0121 2.0294 -1.8298
H -0.5401 1.3495 2.0122
H -0.0906 -1.1699 2.1559
H 0.7839 -1.0693 0.6072

19
C#CCC=C=CCOC(F)(F)F conformer 2, 0.10 kJ/mol
C -1.6347 -2.9012 -2.9313
C -1.2053 -2.9017 -1.8056
C -0.6967 -2.8758 -0.4338
C -1.1777 -1.6580 0.3191
C -0.3694 -0.7676 0.8284
C 0.4621 0.1173 1.3158
C 0.9367 1.2904 0.5238
O 0.6311 2.4693 1.2980
C 1.0529 3.6183 0.7614
F 0.7098 4.6062 1.5662
F 2.3819 3.6542 0.5969
F 0.5171 3.8508 -0.4430
H -2.0096 -2.9053 -3.9241
H 0.3921 -2.8932 -0.4444
H -1.0312 -3.7760 0.0848
H -2.2480 -1.5320 0.4297
H 0.8427 0.0145 2.3248
H 0.4310 1.3420 -0.4379
H 2.0152 1.2480 0.3712

19
C#CCC=C=CCOC(F)(F)F conformer 3, 0.97 kJ/mol
C -4.4740 -0.8710 -0.6293
C -3.3014 -0.6834 -0.8319
C -1.8810 -0.4245 -1.0666
C -1.4277 0.8504 -0.3941
C -0.4458 0.8828 0.4662
C 0.5612 0.8845 1.3009
C 1.9717 1.0986 0.8462
O 2.7997 -0.0492 1.1421
C 2.9144 -0.9446 0.1572
F 1.7369 -1.4368 -0.2478
F 3.5003 -0.4332 -0.9339
F 3.6557 -1.9473 0.5911
H -5.5057 -1.0450 -0.4515
H -1.7093 -0.3459 -2.1417
H -1.2849 -1.2605 -0.7037
H -1.9569 1.7619 -0.6435
H 0.3951 0.7317 2.3602
H 2.0115 1.3221 -0.2173
H 2.4402 1.9093 1.3971

19
C#CCC=C=CCOC(F)(F)F conformer 4, 2.09 kJ/mol
C 3.1929 2.4102 1.3917
C 2.5538 2.2299 0.3866
C 1.7521 2.0112 -0.8177
C 0.3379 1.6036 -0.4797
C -0.2132 0.4949 -0.8948
C -0.7574 -0.6292 -1.2841
C -0.6511 -1.8877 -0.4793
O -1.9588 -2.3963 -0.1340
C -2.4135 -2.0342 1.0701
F -1.6569 -2.5140 2.0663
F -2.4578 -0.7084 1.2367
F -3.6356 -2.5140 1.2138
H 3.7630 2.5687 2.2728
H 2.2181 1.2474 -1.4384
H 1.7319 2.9349 -1.3992
H -0.2360 2.2765 0.1465
H -1.3076 -0.6788 -2.2159
H -0.0611 -1.7279 0.4204
H -0.2007 -2.6867 -1.0618